Bonds broken and formed, calculated (isolated molecules, 298.15 K, bond dissociation enthalpies in kJ/mol, machine-learned potential, ±2 kJ/mol)

CC(=O)OC(CN)CCN + hydrogen peroxide, OO → CC(=O)OC(CN)CO + NCO
Broken: C-C in CC(=O)OC(CN)CCN 353, O-O in hydrogen peroxide, OO 210
Formed: C-O in CC(=O)OC(CN)CO 404, C-O in NCO 387
ΔH = 563 - 791 = -228 kJ/mol

C#CC1CCCC1CC + chloromethane, CCl → methane, C + C#CC1CCCC1C(C)Cl
Broken: H-C in C#CC1CCCC1CC 413, C-Cl in chloromethane, CCl 350
Formed: H-C in methane, C 438, C-Cl in C#CC1CCCC1C(C)Cl 359
ΔH = 763 - 797 = -34 kJ/mol